**Computed electron affinities of radicals (gas phase, 298.15 K, ±0.02 eV)**

radical,anion,electron affinity (eV)
[CH2]C(=O)OC=CC1CC1C(N)=O,[CH2-]C(=O)OC=CC1CC1C(N)=O,2.446
CC(=O)OC=CC1C[C]1C(N)=O,CC(=O)OC=CC1C[C-]1C(N)=O,1.804
CC(=O)OC=CC1CC1C([NH])=O,CC(=O)OC=CC1CC1C([NH-])=O,3.037
OCC1=Cc2cccc(CO)c2[N]1,OCc1cc2cccc(CO)c2[n-]1,3.147
C[N]c1ncncn1,C[N-]c1ncncn1,2.916